Conformers of C=CCCOc1nnsn1 (calculated, gas phase, atoms numbered as in the SMILES, hydrogens last, machine-learned potential, ±0.1 kcal/mol)

conformer: shape, ΔE (kcal/mol)
- 1: C1-C2-C3-C4 119°; C2-C3-C4-O5 64°; C3-C4-O5-C6 -179°; C4-O5-C6-N7 -180°, 0.00
- 2: C1-C2-C3-C4 -116°; C2-C3-C4-O5 -177°; C3-C4-O5-C6 -180°; C4-O5-C6-N7 179°, 0.13
- 3: C1-C2-C3-C4 114°; C2-C3-C4-O5 173°; C3-C4-O5-C6 79°; C4-O5-C6-N7 -179°, 0.38
- 4: C1-C2-C3-C4 -120°; C2-C3-C4-O5 67°; C3-C4-O5-C6 -178°; C4-O5-C6-N7 -179°, 0.38
- 5: C1-C2-C3-C4 121°; C2-C3-C4-O5 61°; C3-C4-O5-C6 80°; C4-O5-C6-N7 -178°, 0.52